Computed vibrations (isolated molecules, harmonic)

**CCOc1[nH]cc(C(F)F)c1C=O, C8H9F2NO2**

Harmonic vibrations (cm^-1): 7, 53, 62, 95, 128, 130, 189, 212, 239, 259, 298, 337, 388, 454, 462, 506, 561, 589, 659, 692, 746, 768, 776, 823, 856, 918, 1019, 1056, 1074, 1076, 1098, 1122, 1143, 1186, 1244, 1290, 1316, 1345, 1370, 1405, 1416, 1424, 1438, 1455, 1493, 1508, 1516, 1517, 1594, 1621, 1733, 2988, 3043, 3053, 3100, 3127, 3138, 3150, 3271, 3671
Zero-point energy: 104.7 kcal/mol
Entropy at 298.15 K (vibrations below 60 cm^-1 counted as 60): 473.1 J/(mol K)
Rotational constants (GHz): 1.503, 0.483, 0.401

**CCOc1[nH]ccc1C(N)=O, C7H10N2O2**

Harmonic vibrations (cm^-1): 50, 63, 102, 134, 172, 190, 248, 324, 359, 369, 423, 457, 488, 546, 578, 632, 649, 688, 726, 756, 800, 821, 883, 905, 911, 1054, 1071, 1090, 1113, 1141, 1178, 1186, 1225, 1295, 1307, 1382, 1403, 1431, 1442, 1493, 1507, 1520, 1531, 1532, 1616, 1631, 1752, 3037, 3052, 3088, 3134, 3138, 3266, 3284, 3569, 3680, 3705
Zero-point energy: 107.4 kcal/mol
Entropy at 298.15 K (vibrations below 60 cm^-1 counted as 60): 430.2 J/(mol K)
Rotational constants (GHz): 1.441, 0.979, 0.614

**CCOc1[nH]ccc1CNc1ccc(CCC(=O)OC)cc1CN, C18H25N3O3**

Harmonic vibrations (cm^-1): 10, 16, 19, 25, 36, 47, 61, 62, 80, 105, 118, 133, 150, 153, 174, 175, 180, 218, 223, 254, 274, 286, 297, 312, 322, 343, 372, 401, 446, 455, 460, 473, 486, 498, 542, 586, 595, 638, 641, 647, 681, 700, 716, 737, 744, 762, 778, 787, 818, 830, 848, 857, 881, 901, 905, 915, 921, 946, 956, 982, 1000, 1022, 1029, 1059, 1060, 1082, 1091, 1096, 1107, 1120, 1161, 1169, 1177, 1184, 1186, 1189, 1207, 1209, 1226, 1250, 1260, 1274, 1289, 1292, 1312, 1320, 1330, 1338, 1342, 1362, 1387, 1396, 1408, 1418, 1421, 1436, 1465, 1466, 1480, 1491, 1496, 1497, 1502, 1503, 1508, 1510, 1513, 1521, 1527, 1532, 1560, 1632, 1646, 1651, 1669, 1794, 2980, 3006, 3038, 3043, 3049, 3050, 3058, 3064, 3068, 3086, 3109, 3112, 3120, 3136, 3142, 3145, 3165, 3177, 3205, 3241, 3278, 3496, 3500, 3588, 3688
Zero-point energy: 261.2 kcal/mol
Entropy at 298.15 K (vibrations below 60 cm^-1 counted as 60): 707.2 J/(mol K)
Rotational constants (GHz): 0.627, 0.074, 0.073

**CCOc1[nH]ccc1Nc1ccc(Cc2cnccn2)cc1, C17H18N4O**

Harmonic vibrations (cm^-1): 10, 20, 25, 37, 46, 55, 74, 96, 126, 183, 193, 208, 245, 267, 304, 318, 341, 364, 378, 412, 417, 423, 450, 473, 483, 502, 530, 572, 616, 636, 642, 657, 663, 681, 716, 735, 773, 799, 800, 816, 830, 836, 841, 850, 868, 886, 906, 914, 929, 952, 960, 974, 990, 1032, 1035, 1072, 1077, 1085, 1097, 1123, 1125, 1148, 1180, 1197, 1199, 1211, 1215, 1229, 1261, 1266, 1284, 1306, 1328, 1334, 1337, 1348, 1358, 1395, 1414, 1425, 1435, 1444, 1481, 1492, 1501, 1505, 1509, 1515, 1535, 1547, 1560, 1579, 1624, 1634, 1660, 1667, 3045, 3055, 3077, 3109, 3121, 3125, 3143, 3162, 3166, 3169, 3176, 3185, 3194, 3203, 3248, 3282, 3601, 3690
Zero-point energy: 204.9 kcal/mol
Entropy at 298.15 K (vibrations below 60 cm^-1 counted as 60): 605.0 J/(mol K)
Rotational constants (GHz): 0.669, 0.117, 0.111

**CCOc1[nH]cnc1S(C)(=O)=O, C6H10N2O3S**

Harmonic vibrations (cm^-1): 21, 47, 77, 127, 131, 180, 214, 248, 274, 284, 316, 322, 386, 431, 471, 523, 536, 582, 667, 704, 727, 784, 807, 833, 924, 951, 979, 983, 1070, 1104, 1130, 1162, 1169, 1184, 1230, 1290, 1325, 1352, 1356, 1394, 1414, 1444, 1450, 1457, 1467, 1495, 1512, 1540, 1542, 1631, 3054, 3066, 3071, 3119, 3138, 3144, 3177, 3199, 3271, 3664
Zero-point energy: 107.4 kcal/mol
Entropy at 298.15 K (vibrations below 60 cm^-1 counted as 60): 460.5 J/(mol K)
Rotational constants (GHz): 1.050, 0.806, 0.505

**CCOc1[nH]nc(C(=O)[C@H]2C[C@H](C(C)(C)C)[C@](N)(C#N)S2)c1OC, C16H24N4O3S**

Harmonic vibrations (cm^-1): 17, 23, 33, 43, 50, 64, 87, 99, 123, 127, 131, 142, 161, 175, 189, 193, 213, 226, 243, 257, 266, 273, 280, 296, 314, 315, 320, 328, 346, 350, 376, 395, 400, 414, 458, 470, 479, 485, 521, 525, 547, 568, 624, 648, 682, 688, 698, 715, 743, 763, 779, 823, 825, 837, 895, 913, 934, 943, 956, 956, 964, 972, 1011, 1046, 1050, 1054, 1071, 1076, 1106, 1124, 1141, 1164, 1183, 1188, 1194, 1203, 1212, 1221, 1239, 1267, 1280, 1292, 1316, 1327, 1331, 1339, 1350, 1384, 1393, 1398, 1405, 1411, 1425, 1439, 1444, 1471, 1478, 1480, 1482, 1492, 1493, 1495, 1497, 1502, 1515, 1515, 1517, 1520, 1524, 1564, 1651, 1660, 1737, 2281, 3026, 3028, 3033, 3035, 3040, 3050, 3063, 3082, 3103, 3104, 3106, 3110, 3112, 3118, 3125, 3128, 3131, 3132, 3136, 3152, 3157, 3493, 3583, 3671
Zero-point energy: 249.3 kcal/mol
Entropy at 298.15 K (vibrations below 60 cm^-1 counted as 60): 710.1 J/(mol K)
Rotational constants (GHz): 0.481, 0.113, 0.105